Calculated conformers (isolated molecules, atoms numbered as in the SMILES, hydrogens last, ±0.1 kcal/mol)

**O=C[C@@H](/C=C\Oc1ccccc1)CO**

{"conformer": "1", "shape": "O1-C2-C3-C4 -122°; C2-C3-C4-C5 -99°; C4-C5-O6-C7 -154°; C5-O6-C7-C8 -150°; C2-C3-C13-O14 60°; hydrogen bond O14-H···O1 2.18 Å", "delta_e_kcal_per_mol": 0.00}
{"conformer": "2", "shape": "O1-C2-C3-C4 -9°; C2-C3-C4-C5 -160°; C4-C5-O6-C7 155°; C5-O6-C7-C8 152°; C2-C3-C13-O14 157°", "delta_e_kcal_per_mol": 2.06}
{"conformer": "3", "shape": "O1-C2-C3-C4 10°; C2-C3-C4-C5 129°; C4-C5-O6-C7 -156°; C5-O6-C7-C8 34°; C2-C3-C13-O14 -60°", "delta_e_kcal_per_mol": 2.64}
{"conformer": "4", "shape": "O1-C2-C3-C4 10°; C2-C3-C4-C5 -158°; C4-C5-O6-C7 -149°; C5-O6-C7-C8 29°; C2-C3-C13-O14 -61°", "delta_e_kcal_per_mol": 3.24}
{"conformer": "5", "shape": "O1-C2-C3-C4 -143°; C2-C3-C4-C5 45°; C4-C5-O6-C7 147°; C5-O6-C7-C8 -24°; C2-C3-C13-O14 171°", "delta_e_kcal_per_mol": 3.30}

**O=C[C@@H](/C=C/S)C1CC1**

{"conformer": "1", "shape": "O1-C2-C3-C4 5°; C2-C3-C4-C5 138°; C4-C5-S6-H14 1°; C2-C3-C7-C8 148°", "delta_e_kcal_per_mol": 0.00}
{"conformer": "2", "shape": "O1-C2-C3-C4 -7°; C2-C3-C4-C5 -129°; C4-C5-S6-H14 0°; C2-C3-C7-C8 152°", "delta_e_kcal_per_mol": 0.34}
{"conformer": "3", "shape": "O1-C2-C3-C4 -113°; C2-C3-C4-C5 -104°; C4-C5-S6-H14 152°; C2-C3-C7-C8 159°", "delta_e_kcal_per_mol": 0.38}
{"conformer": "4", "shape": "O1-C2-C3-C4 -4°; C2-C3-C4-C5 -138°; C4-C5-S6-H14 -1°; C2-C3-C7-C8 -162°", "delta_e_kcal_per_mol": 0.68}
{"conformer": "5", "shape": "O1-C2-C3-C4 -126°; C2-C3-C4-C5 129°; C4-C5-S6-H14 165°; C2-C3-C7-C8 156°", "delta_e_kcal_per_mol": 0.81}

**O=C[C@@H](/C=C\S)C1CC1**

{"conformer": "1", "shape": "O1-C2-C3-C4 104°; C2-C3-C4-C5 -77°; C4-C5-S6-H14 18°; C2-C3-C7-C8 84°", "delta_e_kcal_per_mol": 0.00}
{"conformer": "2", "shape": "O1-C2-C3-C4 -117°; C2-C3-C4-C5 -97°; C4-C5-S6-H14 -161°; C2-C3-C7-C8 88°", "delta_e_kcal_per_mol": 0.81}
{"conformer": "3", "shape": "O1-C2-C3-C4 -5°; C2-C3-C4-C5 -147°; C4-C5-S6-H14 160°; C2-C3-C7-C8 -156°", "delta_e_kcal_per_mol": 0.84}
{"conformer": "4", "shape": "O1-C2-C3-C4 104°; C2-C3-C4-C5 -77°; C4-C5-S6-H14 18°; C2-C3-C7-C8 -153°", "delta_e_kcal_per_mol": 0.99}
{"conformer": "5", "shape": "O1-C2-C3-C4 104°; C2-C3-C4-C5 -77°; C4-C5-S6-H14 17°; C2-C3-C7-C8 -43°", "delta_e_kcal_per_mol": 1.72}